Geometry of CC(=O)c1cc(O)ccc1C(N)=O, C9H9NO3, calculated (gas phase, Å, at the energy minimum)

22
C9H9NO3
C 1.755 0.463 0.014
H 0.725 -0.281 2.307
H -2.369 -1.607 3.166
H -2.588 -0.765 -1.293
H 1.575 -0.326 -2.339
H 1.502 2.526 0.420
H 3.166 1.927 0.654
H 0.862 0.242 -3.828
C 0.015 -0.400 1.501
H 1.880 1.585 1.845
C -2.181 -1.067 0.790
C -0.588 -0.214 -0.839
H -3.166 -1.454 1.016
C -1.234 -0.925 1.798
O -1.475 -1.265 3.091
C 2.113 1.701 0.789
C 0.356 -0.062 0.191
C -1.855 -0.695 -0.503
N 0.791 0.047 -2.846
O -1.412 0.505 -2.936
C -0.435 0.153 -2.293
O 2.562 -0.090 -0.706

Rotational constants (GHz): 1.057, 0.697, 0.455